Computed conformers (isolated molecules, atoms numbered as in the SMILES, hydrogens last, ±0.4 kJ/mol):

**C=C(/C=C/c1ccc(Cl)cc1)c1cccs1**

| conformer | shape | ΔE (kJ/mol) |
| --- | --- | --- |
| 1 | C1-C2-C3-C4 -168°; C3-C4-C5-C6 -173°; C1-C2-C12-C13 -134° | 0.0 |
| 2 | C1-C2-C3-C4 170°; C3-C4-C5-C6 180°; C1-C2-C12-C13 -49° | 1.5 |
| 3 | C1-C2-C3-C4 -43°; C3-C4-C5-C6 -18°; C1-C2-C12-C13 161° | 4.3 |
| 4 | C1-C2-C3-C4 38°; C3-C4-C5-C6 -165°; C1-C2-C12-C13 26° | 6.8 |

**CC(=O)NCOC(=O)[C@H](O)C(N)=O**

| conformer | shape | ΔE (kJ/mol) |
| --- | --- | --- |
| 1 | C1-C2-N4-C5 -173°; C2-N4-C5-O6 68°; N4-C5-O6-C7 64°; C5-O6-C7-O8 8°; O6-C7-C9-O10 -159°; hydrogen bond O10-H···O13 1.94 Å | 0.0 |
| 2 | C1-C2-N4-C5 178°; C2-N4-C5-O6 -91°; N4-C5-O6-C7 -68°; C5-O6-C7-O8 6°; O6-C7-C9-O10 -155°; hydrogen bond O10-H···O8 2.09 Å | 10.8 |
| 3 | C1-C2-N4-C5 -171°; C2-N4-C5-O6 70°; N4-C5-O6-C7 -121°; C5-O6-C7-O8 -13°; O6-C7-C9-O10 25°; hydrogen bond O10-H···O13 1.94 Å; hydrogen bond N12-H···O8 2.26 Å | 13.0 |
| 4 | C1-C2-N4-C5 -170°; C2-N4-C5-O6 86°; N4-C5-O6-C7 180°; C5-O6-C7-O8 4°; O6-C7-C9-O10 -164°; hydrogen bond O10-H···O8 2.02 Å | 15.5 |
| 5 | C1-C2-N4-C5 -13°; C2-N4-C5-O6 -71°; N4-C5-O6-C7 174°; C5-O6-C7-O8 9°; O6-C7-C9-O10 -157°; hydrogen bond O10-H···O8 2.08 Å | 17.5 |

**C=C[C@H](CF)N/C=C/Cc1ccccc1**

| conformer | shape | ΔE (kJ/mol) |
| --- | --- | --- |
| 1 | C1-C2-C3-C4 -118°; C2-C3-C4-F5 -64°; C2-C3-N6-C7 -66°; C3-N6-C7-C8 -18°; C7-C8-C9-C10 -120° | 0.0 |
| 2 | C1-C2-C3-C4 -115°; C2-C3-C4-F5 -178°; C2-C3-N6-C7 -66°; C3-N6-C7-C8 -144°; C7-C8-C9-C10 -6° | 0.2 |
| 3 | C1-C2-C3-C4 -127°; C2-C3-C4-F5 -64°; C2-C3-N6-C7 -63°; C3-N6-C7-C8 145°; C7-C8-C9-C10 7° | 2.9 |
| 4 | C1-C2-C3-C4 -115°; C2-C3-C4-F5 71°; C2-C3-N6-C7 -153°; C3-N6-C7-C8 -12°; C7-C8-C9-C10 117° | 4.3 |
| 5 | C1-C2-C3-C4 136°; C2-C3-C4-F5 65°; C2-C3-N6-C7 -165°; C3-N6-C7-C8 15°; C7-C8-C9-C10 7° | 4.7 |

**C=C[C@H](CF)N/C=C\Cc1ccccc1**

| conformer | shape | ΔE (kJ/mol) |
| --- | --- | --- |
| 1 | C1-C2-C3-C4 119°; C2-C3-C4-F5 -67°; C2-C3-N6-C7 -74°; C3-N6-C7-C8 161°; C7-C8-C9-C10 -66° | 0.0 |
| 2 | C1-C2-C3-C4 125°; C2-C3-C4-F5 55°; C2-C3-N6-C7 -86°; C3-N6-C7-C8 162°; C7-C8-C9-C10 -65° | 1.0 |
| 3 | C1-C2-C3-C4 -112°; C2-C3-C4-F5 -178°; C2-C3-N6-C7 -64°; C3-N6-C7-C8 -145°; C7-C8-C9-C10 -95° | 3.2 |
| 4 | C1-C2-C3-C4 -111°; C2-C3-C4-F5 -178°; C2-C3-N6-C7 -65°; C3-N6-C7-C8 -154°; C7-C8-C9-C10 -173° | 7.0 |
| 5 | C1-C2-C3-C4 -129°; C2-C3-C4-F5 -63°; C2-C3-N6-C7 -68°; C3-N6-C7-C8 140°; C7-C8-C9-C10 -129° | 7.5 |

**CCN(C(=O)c1nc(C)ccc1C(=O)OC)[C@H]1OCCCCS1**

| conformer | shape | ΔE (kJ/mol) |
| --- | --- | --- |
| 1 | C1-C2-N3-C4 -81°; C2-N3-C4-O5 0°; N3-C4-C6-N7 -80°; C11-C12-C13-O14 -18°; C12-C13-O15-C16 180° | 0.0 |
| 2 | C1-C2-N3-C4 -80°; C2-N3-C4-O5 -3°; N3-C4-C6-N7 -81°; C11-C12-C13-O14 -14°; C12-C13-O15-C16 -180° | 3.6 |
| 3 | C1-C2-N3-C4 -81°; C2-N3-C4-O5 174°; N3-C4-C6-N7 -67°; C11-C12-C13-O14 150°; C12-C13-O15-C16 179° | 6.1 |
| 4 | C1-C2-N3-C4 -76°; C2-N3-C4-O5 177°; N3-C4-C6-N7 -66°; C11-C12-C13-O14 -27°; C12-C13-O15-C16 175° | 7.4 |
| 5 | C1-C2-N3-C4 77°; C2-N3-C4-O5 180°; N3-C4-C6-N7 72°; C11-C12-C13-O14 -155°; C12-C13-O15-C16 -179° | 13.2 |

**C=C[C@H](F)O/C=C/[S@](C)=O**

| conformer | shape | ΔE (kJ/mol) |
| --- | --- | --- |
| 1 | C1-C2-C3-F4 -115°; C2-C3-O5-C6 -170°; C3-O5-C6-C7 -10°; C6-C7-S8-C9 117° | 0.0 |
| 2 | C1-C2-C3-F4 131°; C2-C3-O5-C6 -169°; C3-O5-C6-C7 -11°; C6-C7-S8-C9 117° | 1.6 |
| 3 | C1-C2-C3-F4 -115°; C2-C3-O5-C6 -169°; C3-O5-C6-C7 -175°; C6-C7-S8-C9 118° | 2.3 |
| 4 | C1-C2-C3-F4 -6°; C2-C3-O5-C6 -167°; C3-O5-C6-C7 -172°; C6-C7-S8-C9 119° | 3.3 |
| 5 | C1-C2-C3-F4 -5°; C2-C3-O5-C6 56°; C3-O5-C6-C7 180°; C6-C7-S8-C9 116° | 4.6 |